Geometry (calculated, gas phase, Å, at the energy minimum):

C[C@H](O)[C@@]1(B(O)O)C[C@@H](S(N)(=O)=O)CN1, C6H15BN2O5S

Rotational constants (GHz): 0.992, 0.358, 0.330

30
C[C@H](O)[C@@]1(B(O)O)C[C@@H](S(N)(=O)=O)CN1 C6H15BN2O5S
C 0.192 1.778 0.103
C 0.576 -0.636 0.791
H 1.008 2.883 -1.566
O -2.692 -2.823 1.062
H -1.825 -2.622 3.371
O 2.993 0.664 -0.744
H 0.316 -0.132 1.721
N -0.636 -0.121 -1.266
H -0.714 2.526 -1.717
O -2.441 -0.347 1.190
O 1.174 2.169 1.051
H 0.065 -2.062 -1.617
H 2.040 2.047 0.647
H 3.702 0.689 -1.391
H -0.158 3.777 -0.590
H 0.751 0.031 -2.845
C 0.070 2.801 -1.013
O 1.694 0.143 -2.647
H -1.675 -1.961 -1.341
H -0.003 -2.767 0.669
S -1.911 -1.667 1.374
C 0.480 0.355 -0.408
N -1.427 -1.802 2.938
H -0.745 1.738 0.666
H 1.583 -1.027 0.921
C -0.394 -1.774 0.456
B 1.786 0.371 -1.316
H -1.600 -0.956 3.460
C -0.711 -1.561 -1.035
H -1.500 0.287 -0.924

C[C@H](O)[C@@]1(C(=O)[N+](=O)[O-])CCc2onnc2C1, C9H11N3O5

Rotational constants (GHz): 0.865, 0.366, 0.327

28
C[C@H](O)[C@@]1(C(=O)[N+](=O)[O-])CCc2onnc2C1 C9H11N3O5
H 1.263 1.762 0.143
H -1.763 -0.240 1.181
O 1.529 0.199 -1.736
H 2.561 0.526 1.547
N -1.795 3.666 -1.488
C -1.816 1.511 -1.000
O 1.529 -2.720 -1.085
H 1.178 -2.653 0.986
N 0.678 -1.935 -1.479
C 0.267 1.427 0.423
H -1.955 -0.418 -1.864
H 0.121 1.668 1.479
C -2.166 0.076 -0.914
C 2.335 -0.539 1.530
H -1.399 -1.628 0.183
H 2.732 -0.988 2.438
O -0.247 -2.184 -2.226
C -1.340 -0.543 0.221
H 0.356 -0.360 2.338
C -0.754 2.105 -0.416
H -3.230 -0.052 -0.714
C 0.842 -0.799 1.464
C 0.140 -0.102 0.251
C 0.845 -0.471 -1.035
H 2.846 -0.985 0.676
N -0.803 3.437 -0.759
O 0.553 -2.177 1.541
O -2.506 2.417 -1.683